Reaction enthalpies from bond strengths, calculated (isolated molecules, 298.15 K, bond dissociation enthalpies in kJ/mol, machine-learned potential, ±1.7 kJ/mol)

C#CCl + OO -> OC#CCl + O; broken C-H in C#CCl 554.8, O-O in OO 209.5; formed C-O in OC#CCl 500.8, H-O in O 496.4; ΔH 764.3 - 997.2 = -232.9 kJ/mol